# Reaction enthalpies from bond strengths (calculated, gas phase, 298.15 K, bond dissociation enthalpies in kcal/mol, from a machine-learned potential, ±0.5 kcal/mol)

CC(C)CC(C)Br + O (water) → CC(C)CC(C)(O)Br + [H][H] (hydrogen)
Broken: C-H in CC(C)CC(C)Br 97.0, O-H in O (water) 118.6
Formed: C-O in CC(C)CC(C)(O)Br 95.0, H-H in [H][H] (hydrogen) 104.1
ΔH = 215.6 - 199.1 = 16.5 kcal/mol

CC(C)CC(C)C(=O)O + ClCl (chlorine) → CC(Cl)C(=O)O + CC(C)CCl
Broken: C-C in CC(C)CC(C)C(=O)O 81.7, Cl-Cl in ClCl (chlorine) 57.8
Formed: C-Cl in CC(Cl)C(=O)O 74.0, C-Cl in CC(C)CCl 85.5
ΔH = 139.5 - 159.5 = -20.0 kcal/mol

CC(C)CC(C)C1CC1 + O (water) → CO (methanol) + CCCC(C)C1CC1
Broken: C-C in CC(C)CC(C)C1CC1 87.9, O-H in O (water) 118.6
Formed: C-O in CO (methanol) 91.8, C-H in CCCC(C)C1CC1 98.4
ΔH = 206.5 - 190.2 = 16.3 kcal/mol

CC(C)CC1CC1 + Br (hydrogen bromide) → CC(C)(Br)CC1CC1 + [H][H] (hydrogen)
Broken: C-H in CC(C)CC1CC1 97.0, Br-H in Br (hydrogen bromide) 87.2
Formed: C-Br in CC(C)(Br)CC1CC1 71.4, H-H in [H][H] (hydrogen) 104.1
ΔH = 184.2 - 175.5 = 8.7 kcal/mol